## Isomers, calculated (isolated molecules, 298.15 K)

### C11H17N3 (±3 kJ/mol)

| isomer | ΔH relative to the lowest isomer listed (kJ/mol) |
| --- | --- |
| c1cc(CCC[C@@H]2CCCN2)ncn1 | 0.0 |
| c1cc(NCC2CCCCC2)cnn1 | 55.9 |

### C9H10OS (±0.9 kJ/mol)

| isomer | ΔH relative to the lowest isomer listed (kJ/mol) |
| --- | --- |
| COc1ccc(/C=C/S)cc1 | 0.0 |
| COc1ccc(/C=C\S)cc1 | 2.0 |

### C11H23NO2 (±1 kJ/mol)

| isomer | ΔH relative to the lowest isomer listed (kJ/mol) |
| --- | --- |
| CO[C@@H]1COC[C@H](CNC(C)(C)C)C1 | 0.0 |
| CO[C@@H]1COC[C@@H](CNC(C)(C)C)C1 | 2.2 |

### C6H9F2NO4 (±2 kJ/mol)

| isomer | ΔH relative to the lowest isomer listed (kJ/mol) |
| --- | --- |
| C[C@@H](C[N+](=O)[O-])OC(=O)CC(F)F | 283.4 |
| CC(=O)NCOC(=O)OCC(F)F | 0.0 |